Heats of reaction, computed (isolated molecules, 298.15 K, ±3 kJ/mol):

reaction,type,ΔH (kJ/mol)
Fc1ccc(C2C=COC(Br)C2)cc1 = Fc1ccc(C2C=COC=C2)cc1 + Br,reverse of the addition of hydrogen bromide to the C=C bond,64.8
Fc1ccc(C2C=COC(Br)C2Br)cc1 = Fc1ccc(C2C=COC=C2)cc1 + BrBr,reverse of the addition of bromine to the C=C bond,106.9
N#Cc1ccc(C2C=COC=C2)cc1[N+](=O)[O-] + O = N#Cc1ccc(C2C=COC=C2)cc1 + O[N+](=O)[O-],reverse of the nitration of the aromatic ring with nitric acid,99.4
N#Cc1ccc(C2C=COCC2)cc1 = N#Cc1ccc(C2C=COC=C2)cc1 + [H][H],reverse of the hydrogenation of the C=C bond,106.6
NC(=O)C1(Cl)C=COC=C1 + Cl = NC(=O)C1C=COC=C1 + ClCl,reverse of the chlorination of a saturated carbon,128.6
NC(=O)C1C=COCC1 = NC(=O)C1C=COC=C1 + [H][H],reverse of the hydrogenation of the C=C bond,110.8
NCC1C=COCC1O = NCC1C=COC=C1 + O,reverse of the addition of water to the C=C bond,38.1
NCC1C=COC(Cl)C1 = NCC1C=COC=C1 + Cl,reverse of the addition of hydrogen chloride to the C=C bond,55.1